## Computed tautomeric equilibria (isolated molecules, 298.15 K, from a machine-learned potential, ±1.9 kJ/mol)

tautomer A: tautomer B, ΔH (A to B) (kJ/mol), ΔG (A to B) (kJ/mol)
NC(=O)c1ccc(N)nn1: N=C(O)c1ccc(N)nn1, 49.0, 51.6
NC(=O)c1ccc(N)nn1: N=C1C=CC(=C(N)O)N=N1, 147.9, 147.8
NC(=O)c1ccc(N)nn1: N=c1ccc(C(N)=O)n[nH]1, 36.1, 35.3
NC(=O)c1ccc(N)nn1: N=C1C=CC(C(N)=O)N=N1, 148.6, 147.9
O=CC1CC(Br)CCC1=O: O=CC1CC(Br)CC=C1O, 37.2, 37.0
O=CC1CC(Br)CCC1=O: OC=C1CC(Br)CC=C1O, 45.3, 47.7
O=CC1CC(Br)CCC1=O: O=C1CCC(Br)CC1=CO, -12.4, -9.5
O=CC1CC(Br)CCC1=O: O=CC1=C(O)CCC(Br)C1, -16.9, -12.7